Distorted molecules: computed positions (Å), relaxed positions (Å), forces (eV/Å, ±0.009) and work on the way back, half of force times distance (eV); atoms in the order of the SMILES, hydrogens last

# COC(=O)[C@H]1C(=O)NC(=O)[C@H]1[S@@](C)=O

atom  x (Å)   y (Å)   z (Å)   x0 (Å)  y0 (Å)  z0 (Å)  Fx (eV/Å)  Fy (eV/Å)  Fz (eV/Å)  work (eV)
C1    -1.579  1.922   2.358   -1.569  1.917   2.344   1.525      0.384      -0.416     0.010
O2    -1.694  1.401   1.006   -1.691  1.369   1.023   -0.326     -0.013     0.837      0.007
C3    -0.541  1.092   0.461   -0.528  1.101   0.443   0.580      -0.296     -0.955     0.011
O4    0.553   1.428   0.839   0.552   1.432   0.859   -0.120     -0.004     0.324      0.003
C5    -0.735  0.309   -0.854  -0.733  0.351   -0.863  -0.966     2.238      -0.287     0.047
C6    0.208   0.877   -1.925  0.219   0.890   -1.927  0.410      2.080      -1.028     0.017
O7    0.356   2.035   -2.328  0.354   2.032   -2.266  -0.526     -2.365     1.143      0.040
N8    0.891   -0.202  -2.461  0.891   -0.193  -2.473  0.649      1.253      -0.916     0.011
C9    0.538   -1.416  -1.987  0.525   -1.420  -1.960  -2.621     3.788      2.479      0.043
O10   0.945   -2.446  -2.280  0.954   -2.489  -2.316  2.188      -5.140     -1.796     0.153
C11   -0.491  -1.152  -0.891  -0.478  -1.168  -0.853  0.033      -1.253     0.866      0.027
S12   0.122   -1.927  0.720   0.102   -1.968  0.713   -0.992     -0.656     -0.370     0.025
C13   1.828   -1.403  0.699   1.815   -1.422  0.725   -0.218     0.189      2.572      0.033
O14   -0.635  -1.253  1.819   -0.599  -1.257  1.806   0.680      0.071      -0.555     0.016
H15   -2.572  2.101   2.689   -2.585  2.067   2.689   -0.707     -0.092     0.255      0.006
H16   -1.019  1.200   2.985   -1.045  1.204   2.975   -0.502     0.371      -0.416     0.009
H17   -1.023  2.880   2.317   -1.026  2.857   2.312   -0.297     -0.611     0.089      0.007
H18   -1.775  0.536   -1.181  -1.750  0.548   -1.200  0.680      -0.139     0.128      0.006
H19   1.550   -0.083  -3.222  1.558   -0.096  -3.222  -0.138     0.018      0.206      -0.001
H20   -1.425  -1.689  -1.089  -1.390  -1.723  -1.066  0.364      -0.136     0.083      0.010
H21   1.877   -0.327  0.714   1.874   -0.339  0.697   0.269      0.266      -0.073     -0.001
H22   2.373   -1.879  -0.059  2.338   -1.895  -0.104  0.489      -0.547     -1.385     0.027
H23   2.232   -1.828  1.661   2.209   -1.798  1.667   -0.455     0.593      -0.784     0.012

Sum of the work: 0.517 eV. Energy above the relaxed shape: 0.506 eV

# CC(=O)NCO[N+](=O)[O-]

atom  x (Å)   y (Å)   z (Å)   x0 (Å)  y0 (Å)  z0 (Å)  Fx (eV/Å)  Fy (eV/Å)  Fz (eV/Å)  work (eV)
C1    0.957   2.142   -0.170  0.982   2.246   -0.344  -2.066     2.613      -7.201     0.737
C2    -0.239  1.192   -0.173  -0.220  1.362   -0.149  -3.259     27.176     9.908      2.398
O3    -1.256  1.788   0.362   -1.273  1.770   0.292   1.259      -2.736     -1.614     0.070
N4    -0.070  0.154   -0.500  -0.046  0.045   -0.510  5.724      -24.379    -7.053     1.433
C5    -0.932  -0.874  -0.287  -1.067  -0.910  -0.304  -8.565     0.023      1.460      0.565
O6    -0.897  -1.541  1.072   -0.991  -1.569  0.983   -0.525     3.326      -4.322     0.170
N7    0.061   -2.444  1.000   0.082   -2.462  1.069   -0.977     -2.137     5.602      0.202
O8    0.749   -2.701  0.107   0.796   -2.578  0.098   2.203      0.564      -4.799     0.108
O9    0.077   -3.003  2.049   0.156   -3.009  2.129   0.666      -1.646     2.185      0.119
H10   1.437   2.548   0.585   1.368   2.520   0.635   1.063      1.368      4.695      0.062
H11   1.759   1.958   -0.821  1.773   1.769   -0.917  1.332      -1.798     -1.045     0.229
H12   0.739   3.221   -0.909  0.665   3.156   -0.845  -0.384     -2.874     2.421      0.185
H13   0.817   -0.364  -0.721  0.855   -0.273  -0.817  -0.326     2.146      -0.004     0.092
H14   -0.975  -1.598  -1.075  -1.058  -1.666  -1.081  0.512      -0.524     0.007      -0.003
H15   -2.099  -0.403  -0.214  -2.022  -0.399  -0.240  3.345      -1.119     -0.239     0.130

Sum of the work: 6.496 eV. Energy above the relaxed shape: 5.869 eV

# CN(C)C1=C[C@H]1[S@](C)=O

atom  x (Å)   y (Å)   z (Å)   x0 (Å)  y0 (Å)  z0 (Å)  Fx (eV/Å)  Fy (eV/Å)  Fz (eV/Å)  work (eV)
C1    0.407   2.064   0.604   0.330   2.153   0.531   -2.893     7.325      -1.648     0.497
N2    -0.730  1.317   0.854   -0.789  1.270   0.813   -2.205     -6.481     -0.734     0.232
C3    -2.169  1.914   0.897   -2.099  1.885   0.858   0.876      -4.305     -3.958     0.170
C4    -0.629  -0.090  0.268   -0.716  -0.008  0.416   -1.736     7.640      2.831      0.598
C5    -1.221  -1.181  0.045   -1.218  -1.185  0.148   -1.617     -1.671     -0.792     -0.040
C6    0.241   -1.176  -0.010  0.281   -1.068  0.167   2.048      -1.727     6.209      0.497
S7    1.158   -1.047  -1.371  1.220   -0.977  -1.364  5.565      2.259      -2.027     0.244
C8    1.748   -2.665  -1.376  1.705   -2.706  -1.393  -2.945     -2.776     0.276      0.118
O9    2.516   -0.275  -0.987  2.458   -0.205  -1.065  -3.365     -1.230     -0.751     0.084
H10   0.463   2.912   1.377   0.433   2.875   1.339   0.232      -1.268     -0.819     0.036
H11   1.307   1.630   0.473   1.242   1.568   0.444   2.564      -2.155     -0.094     -0.015
H12   0.223   2.726   -0.421  0.177   2.696   -0.406  0.663      -1.355     1.926      0.020
H13   -2.410  2.241   -0.209  -2.393  2.280   -0.119  0.262      -0.077     2.284      0.104
H14   -2.961  1.039   1.151   -2.832  1.148   1.178   2.142      2.187      -0.233     0.254
H15   -2.055  2.655   1.596   -2.086  2.704   1.575   -0.526     1.927      1.486      0.040
H16   -2.028  -1.846  0.097   -2.036  -1.875  0.103   -0.744     -0.522     -0.066     0.010
H17   0.878   -1.621  1.066   0.904   -1.457  0.978   -1.323     1.021      -3.256     0.210
H18   2.158   -2.901  -0.398  2.245   -2.924  -0.472  0.392      0.084      -0.194     0.023
H19   0.834   -3.361  -1.546  0.815   -3.325  -1.483  1.118      1.020      0.520      0.024
H20   2.321   -2.893  -2.218  2.356   -2.848  -2.251  1.491      0.102      -0.963     0.044

Sum of the work: 3.151 eV. Energy above the relaxed shape: 3.434 eV